# Conformers, computed (gas phase, atoms numbered as in the SMILES, hydrogens last, from a machine-learned potential, ±0.004 eV)

## CC#CC/C(=N\CC#N)OC

conformer	shape	relative energy (eV)
1	C3-C4-C5-N6 59°; C5-N6-C7-C8 -103°; C4-C5-O10-C11 179°	0.000
2	C3-C4-C5-N6 59°; C5-N6-C7-C8 -103°; C4-C5-O10-C11 179°	0.001
3	C3-C4-C5-N6 72°; C5-N6-C7-C8 75°; C4-C5-O10-C11 179°	0.023
4	C3-C4-C5-N6 -70°; C5-N6-C7-C8 -180°; C4-C5-O10-C11 -179°	0.065
5	C3-C4-C5-N6 -73°; C5-N6-C7-C8 172°; C4-C5-O10-C11 -178°	0.066

## N[C@](O)(CC(F)F)[N+](=O)[O-]

conformer	shape	relative energy (eV)
1	H11-N1-C2-O3 178°; N1-C2-O3-H13 151°; N1-C2-C4-C5 56°; C2-C4-C5-F6 -86°; N1-C2-N8-O9 38°; hydrogen bond O3-H···O10 2.00 Å	0.000
2	H11-N1-C2-O3 178°; N1-C2-O3-H13 154°; N1-C2-C4-C5 -63°; C2-C4-C5-F6 -180°; N1-C2-N8-O9 35°; hydrogen bond O3-H···O10 2.02 Å	0.003
3	H11-N1-C2-O3 68°; N1-C2-O3-H13 51°; N1-C2-C4-C5 75°; C2-C4-C5-F6 -62°; N1-C2-N8-O9 -105°	0.031
4	H11-N1-C2-O3 80°; N1-C2-O3-H13 68°; N1-C2-C4-C5 -34°; C2-C4-C5-F6 77°; N1-C2-N8-O9 -79°	0.049
5	H11-N1-C2-O3 -178°; N1-C2-O3-H13 62°; N1-C2-C4-C5 175°; C2-C4-C5-F6 64°; N1-C2-N8-O9 -106°	0.066

## O=[N+]([O-])c1ccc(/C=N/CCF)cc1

conformer	shape	relative energy (eV)
1	O1-N2-C4-C5 -179°; C6-C7-C8-N9 1°; C8-N9-C10-C11 112°; N9-C10-C11-F12 -68°	0.000
2	O1-N2-C4-C5 -1°; C6-C7-C8-N9 -180°; C8-N9-C10-C11 -125°; N9-C10-C11-F12 -177°	0.044